**Computed conformers (isolated molecules, atoms numbered as in the SMILES, hydrogens last, machine-learned potential, ±0.1 kcal/mol)**

CSCC(=S)OCN

conformer: shape | energy above the lowest (kcal/mol)
1: C1-S2-C3-C4 77°; S2-C3-C4-S5 -96°; C3-C4-O6-C7 -175°; C4-O6-C7-N8 74°; O6-C7-N8-H16 57° | 0.00
2: C1-S2-C3-C4 -75°; S2-C3-C4-S5 98°; C3-C4-O6-C7 174°; C4-O6-C7-N8 77°; O6-C7-N8-H16 59° | 0.36
3: C1-S2-C3-C4 -76°; S2-C3-C4-S5 98°; C3-C4-O6-C7 175°; C4-O6-C7-N8 -178°; O6-C7-N8-H16 61° | 1.26
4: C1-S2-C3-C4 81°; S2-C3-C4-S5 99°; C3-C4-O6-C7 177°; C4-O6-C7-N8 76°; O6-C7-N8-H16 59° | 1.34
5: C1-S2-C3-C4 -179°; S2-C3-C4-S5 -98°; C3-C4-O6-C7 -176°; C4-O6-C7-N8 75°; O6-C7-N8-H16 57° | 2.86

CC#CCC(=O)/C=C(/O)CO

1: C3-C4-C5-O6 137°; C4-C5-C7-C8 -178°; C7-C8-O9-H18 180°; C7-C8-C10-O11 -179°; C8-C10-O11-H21 118°; hydrogen bond O9-H···O11 1.86 Å | 0.00
2: C3-C4-C5-O6 -144°; C4-C5-C7-C8 175°; C7-C8-O9-H18 -180°; C7-C8-C10-O11 -176°; C8-C10-O11-H21 -162°; hydrogen bond O9-H···O11 1.85 Å | 0.00
3: C3-C4-C5-O6 143°; C4-C5-C7-C8 -178°; C7-C8-O9-H18 180°; C7-C8-C10-O11 -179°; C8-C10-O11-H21 -178°; hydrogen bond O9-H···O11 1.85 Å | 0.01
4: C3-C4-C5-O6 -134°; C4-C5-C7-C8 178°; C7-C8-O9-H18 179°; C7-C8-C10-O11 179°; C8-C10-O11-H21 -113°; hydrogen bond O9-H···O11 1.86 Å | 0.02
5: C3-C4-C5-O6 0°; C4-C5-C7-C8 -180°; C7-C8-O9-H18 180°; C7-C8-C10-O11 179°; C8-C10-O11-H21 172°; hydrogen bond O9-H···O11 1.85 Å | 0.94

CC#CCC(=O)/C=C(\O)CO

1: C3-C4-C5-O6 166°; C4-C5-C7-C8 -177°; C7-C8-O9-H18 0°; C7-C8-C10-O11 7°; C8-C10-O11-H21 69°; hydrogen bond O9-H···O6 1.64 Å | 0.00
2: C3-C4-C5-O6 158°; C4-C5-C7-C8 -178°; C7-C8-O9-H18 1°; C7-C8-C10-O11 -131°; C8-C10-O11-H21 -49°; hydrogen bond O9-H···O6 1.64 Å | 0.08
3: C3-C4-C5-O6 164°; C4-C5-C7-C8 -177°; C7-C8-O9-H18 -1°; C7-C8-C10-O11 136°; C8-C10-O11-H21 47°; hydrogen bond O9-H···O6 1.63 Å | 0.08
4: C3-C4-C5-O6 -169°; C4-C5-C7-C8 178°; C7-C8-O9-H18 0°; C7-C8-C10-O11 -133°; C8-C10-O11-H21 -49°; hydrogen bond O9-H···O6 1.64 Å | 0.09
5: C3-C4-C5-O6 165°; C4-C5-C7-C8 -178°; C7-C8-O9-H18 0°; C7-C8-C10-O11 -1°; C8-C10-O11-H21 179°; hydrogen bond O9-H···O6 1.64 Å | 0.60

CS(=O)(=O)Cc1nc[nH]n1

1: C1-S2-C5-C6 -72°; S2-C5-C6-N7 70° | 0.00
2: C1-S2-C5-C6 -71°; S2-C5-C6-N7 -103° | 0.94
3: C1-S2-C5-C6 180°; S2-C5-C6-N7 87° | 3.50